## Reaction enthalpies from bond strengths (calculated, gas phase, 298.15 K, bond dissociation enthalpies in kJ/mol, from a machine-learned potential, ±1.8 kJ/mol)

CC=NCCl + [H][H] → CCl + CC=N: ΔH -48.5 kJ/mol
  broken: C-N in CC=NCCl 303.8, H-H in [H][H] 435.4
  formed: C-H in CCl 414.8, N-H in CC=N 372.9

CSC=CO + CCl → CSC + OC=CCl: ΔH 8.6 kJ/mol
  broken: S-C in CSC=CO 372.5, C-Cl in CCl 349.7
  formed: S-C in CSC 304.5, C-Cl in OC=CCl 409.1